Enthalpies of isomers (calculated, gas phase, 298.15 K)

**C4H6N2O3 (±0.4 kcal/mol)**

isomer: ΔH relative to the lowest isomer listed (kcal/mol)
- COc1cnc(NO)o1: 0.0
- O=CC/N=C/C[N+](=O)[O-]: 26.0

**C18H25FN2S (±0.3 kcal/mol)**

- F[C@]12CCCN[C@H]1CC[C@@H]2C#C/C=N/[C@@]12CCCCS[C@@H]1C2: 0.0
- F[C@]12CCCN[C@H]1CC[C@H]2C#C/C=N/[C@]12CCCCS[C@@H]1C2: 9.4
- F[C@]12CCCN[C@@H]1CC[C@H]2C#C/C=N/[C@]12CCCCS[C@@H]1C2: 10.2
- F[C@]12CCCN[C@@H]1CC[C@H]2C#C/C=N\[C@@]12CCCCS[C@H]1C2: 10.3

**C5H8O2 (±0.17 kcal/mol)**

- CC[C@H]1O[C@@H]1C=O: 0.0
- CC[C@H]1O[C@H]1C=O: 1.4

**C6H12BrP (±0.18 kcal/mol)**

- CP(C)[C@H]1CC[C@@H]1Br: 0.0
- CP(C)[C@H]1CC[C@H]1Br: 1.0

**C14H25ClOP2S (±0.3 kcal/mol)**

- CP(C)[C@H]1CC[C@H]2CCO[C@]3(P(C)C)[C@H](Cl)C[C@]23S1: 0.0
- CP(C)[C@H]1CC[C@H]2CCO[C@@]3(P(C)C)[C@H](Cl)C[C@@]23S1: 1.6
- CP(C)[C@H]1CC[C@H]2CCO[C@]3(P(C)C)[C@H](Cl)C[C@@]23S1: 48.4
- CP(C)[C@H]1CC[C@H]2CCO[C@]3(P(C)C)[C@@H](Cl)C[C@@]23S1: 48.6

**C8H6BrClO2 (±0.5 kcal/mol)**

- O=C(OCBr)c1cccc(Cl)c1: 0.0
- O=C(OCCl)c1cccc(Br)c1: 0.4
- O=C(OCCl)c1ccc(Br)cc1: 1.4